# Bonds broken and formed (calculated, gas phase, 298.15 K, bond dissociation enthalpies in kJ/mol, machine-learned potential, ±3 kJ/mol)

CC(=O)Nc1cccc(S(=O)(=O)NCS)c1 + C → CC(=O)Nc1cccc(S(C)(=O)=O)c1 + NCS
Broken: S-N in CC(=O)Nc1cccc(S(=O)(=O)NCS)c1 304.1, C-H in C 438.0
Formed: S-C in CC(=O)Nc1cccc(S(C)(=O)=O)c1 300.6, N-H in NCS 421.2
ΔH = 742.1 - 721.8 = 20.3 kJ/mol